**Conformers, calculated (gas phase, atoms numbered as in the SMILES, hydrogens last, ±0.1 kcal/mol)**

**NCc1ccc(-c2ccccc2)s1**

| conformer | shape | ΔE (kcal/mol) |
| --- | --- | --- |
| 1 | H14-N1-C2-C3 64°; N1-C2-C3-C4 105°; C5-C6-C7-C8 -154° | 0.00 |
| 2 | H14-N1-C2-C3 -60°; N1-C2-C3-C4 -99°; C5-C6-C7-C8 -154° | 0.03 |
| 3 | H14-N1-C2-C3 67°; N1-C2-C3-C4 24°; C5-C6-C7-C8 -26° | 0.69 |
| 4 | H14-N1-C2-C3 176°; N1-C2-C3-C4 -25°; C5-C6-C7-C8 -25° | 0.73 |

**NCc1ccc(Br)s1**

| conformer | shape | ΔE (kcal/mol) |
| --- | --- | --- |
| 1 | H9-N1-C2-C3 -62°; N1-C2-C3-C4 -103° | 0.00 |
| 2 | H9-N1-C2-C3 70°; N1-C2-C3-C4 25° | 0.57 |